Heats of reaction, calculated (isolated molecules, 298.15 K, ±0.7 kcal/mol):

reaction: reaction enthalpy (kcal/mol), Gibbs energy of reaction (kcal/mol)
CC(C)c1cccc(C=CCc2ccccc2)c1 + O[N+](=O)[O-] (nitric acid) = CC(C)c1cccc(C=CCc2ccccc2)c1[N+](=O)[O-] + O (water): -26.6, -25.0
CC=Cc1cccc(-c2ccccc2)c1 + ClCl (chlorine) = CC=Cc1cccc(-c2cccc(Cl)c2)c1 + Cl (hydrogen chloride): -29.6, -29.0
CC=Cc1cccc(Br)c1 + Br (hydrogen bromide) = CCC(Br)c1cccc(Br)c1: -13.9, -2.5
CC=Cc1cccc(C#N)c1 + Br (hydrogen bromide) = CC(Br)Cc1cccc(C#N)c1: -15.1, -3.6
CC=Cc1cccc(C(F)(F)F)c1 + ClCl (chlorine) = FC(F)(F)c1cccc(C=CCCl)c1 + Cl (hydrogen chloride): -27.0, -26.3
CC=Cc1cccc(C2CC2)c1 + O (water) = CCC(O)c1cccc(C2CC2)c1: -7.7, 4.0
CC=Cc1cccc(CN)c1 + Cl (hydrogen chloride) = CC(Cl)Cc1cccc(CN)c1: -13.7, -2.5
CC=Cc1cccc(F)c1 + Cl (hydrogen chloride) = CC(Cl)Cc1cccc(F)c1: -13.4, -2.2